## Calculated conformers of CC(C)N(C(=O)Nc1nnco1)[C@H]1[C@@H](CO)[C@H]1OCNO (isolated molecules, atoms numbered as in the SMILES, hydrogens last, from a machine-learned potential, ±0.4 kJ/mol)

| conformer | shape | relative energy (kJ/mol) |
| --- | --- | --- |
| 1 | C1-C2-N4-C5 -73°; C2-N4-C5-O6 -158°; N4-C5-N7-C8 173°; C5-N7-C8-N9 -138°; C2-N4-C13-C14 -132°; hydrogen bond O16-H···O6 1.92 Å | 0.00 |
| 2 | C1-C2-N4-C5 -76°; C2-N4-C5-O6 -154°; N4-C5-N7-C8 174°; C5-N7-C8-N9 -133°; C2-N4-C13-C14 -134° | 1.57 |
| 3 | C1-C2-N4-C5 66°; C2-N4-C5-O6 -7°; N4-C5-N7-C8 -177°; C5-N7-C8-N9 41°; C2-N4-C13-C14 68°; hydrogen bond N7-H···O18 1.87 Å | 3.38 |
| 4 | C1-C2-N4-C5 -96°; C2-N4-C5-O6 9°; N4-C5-N7-C8 178°; C5-N7-C8-N9 140°; C2-N4-C13-C14 -128°; hydrogen bond N7-H···O16 1.86 Å | 4.28 |
| 5 | C1-C2-N4-C5 -70°; C2-N4-C5-O6 12°; N4-C5-N7-C8 -174°; C5-N7-C8-N9 -105°; C2-N4-C13-C14 -129°; hydrogen bond N7-H···O16 1.97 Å | 5.54 |